## Computed bond dissociation enthalpies of CC(=O)NCOCBr (isolated molecules, 298.15 K, ±1.9 kJ/mol)

| bond | radicals formed | bond dissociation enthalpy (kJ/mol) |
| --- | --- | --- |
| C-C | [CH3] (methyl radical) + O=[C]NCOCBr | 374.6 |
| C-N | C[C]=O (acetyl radical) + [NH]COCBr | 401.6 |
| C-N | CC([NH])=O + [CH2]OCBr | 408.0 |
| C-O | [CH2]NC(C)=O + [O]CBr | 346.9 |
| C-O | CC(=O)NC[O] + [CH2]Br | 366.2 |
| C-Br | [CH2]OCNC(C)=O + [Br] (bromine atom) | 296.0 |
| C-H | [CH2]C(=O)NCOCBr + [H] (hydrogen atom) | 422.4 |
| N-H | CC(=O)[N]COCBr + [H] (hydrogen atom) | 456.3 |
| C-H | CC(=O)N[CH]OCBr + [H] (hydrogen atom) | 405.7 |
| C-H | CC(=O)NCO[CH]Br + [H] (hydrogen atom) | 412.7 |